Conformers (computed, isolated molecules, atoms numbered as in the SMILES, hydrogens last, machine-learned potential, ±0.1 kcal/mol):

COC(=O)[C@@H](OC(=O)[C@@H]1SO[C@@](Cl)(CSC)[C@H]1CO)C(N)=O

conformer: shape, relative energy (kcal/mol)
1: C1-O2-C3-O4 -7°; O2-C3-C5-O6 167°; C3-C5-O6-C7 -152°; C5-O6-C7-O8 -2°; O6-C7-C9-S10 153°; hydrogen bond N21-H···O8 2.11 Å, 0.00
2: C1-O2-C3-O4 0°; O2-C3-C5-O6 144°; C3-C5-O6-C7 -59°; C5-O6-C7-O8 0°; O6-C7-C9-S10 -27°, 0.46
3: C1-O2-C3-O4 0°; O2-C3-C5-O6 1°; C3-C5-O6-C7 -155°; C5-O6-C7-O8 7°; O6-C7-C9-S10 -57°; hydrogen bond O19-H···O8 2.07 Å; hydrogen bond N21-H···O4 2.09 Å, 2.83
4: C1-O2-C3-O4 -4°; O2-C3-C5-O6 156°; C3-C5-O6-C7 -160°; C5-O6-C7-O8 3°; O6-C7-C9-S10 107°, 3.08
5: C1-O2-C3-O4 -1°; O2-C3-C5-O6 6°; C3-C5-O6-C7 -154°; C5-O6-C7-O8 12°; O6-C7-C9-S10 -32°; hydrogen bond N21-H···O4 2.06 Å, 3.63

COC(=O)[C@@H](OC(=O)[C@@H]1SO[C@](Cl)(CSC)[C@@H]1CO)C(N)=O

1: C1-O2-C3-O4 -2°; O2-C3-C5-O6 11°; C3-C5-O6-C7 -97°; C5-O6-C7-O8 12°; O6-C7-C9-S10 -179°; hydrogen bond O19-H···O22 1.89 Å; hydrogen bond N21-H···O4 1.98 Å, 0.00
2: C1-O2-C3-O4 -1°; O2-C3-C5-O6 12°; C3-C5-O6-C7 -97°; C5-O6-C7-O8 12°; O6-C7-C9-S10 -179°; hydrogen bond O19-H···O22 1.89 Å; hydrogen bond N21-H···O4 1.98 Å, 0.90
3: C1-O2-C3-O4 0°; O2-C3-C5-O6 4°; C3-C5-O6-C7 -152°; C5-O6-C7-O8 3°; O6-C7-C9-S10 -117°; hydrogen bond O19-H···O22 1.87 Å; hydrogen bond N21-H···O4 2.04 Å, 1.25
4: C1-O2-C3-O4 0°; O2-C3-C5-O6 2°; C3-C5-O6-C7 -156°; C5-O6-C7-O8 11°; O6-C7-C9-S10 -26°; hydrogen bond N21-H···O4 2.08 Å, 2.95
5: C1-O2-C3-O4 -3°; O2-C3-C5-O6 -32°; C3-C5-O6-C7 -64°; C5-O6-C7-O8 7°; O6-C7-C9-S10 -159°, 4.45

COC(=O)[C@@H](OC(=O)c1cnno1)[C@@H](N)F

1: C1-O2-C3-O4 -1°; O2-C3-C5-O6 -1°; C3-C5-O6-C7 -76°; C5-O6-C7-O8 -4°; O6-C7-C9-C10 -7°, 0.00
2: C1-O2-C3-O4 -1°; O2-C3-C5-O6 -32°; C3-C5-O6-C7 -63°; C5-O6-C7-O8 0°; O6-C7-C9-C10 178°, 1.46
3: C1-O2-C3-O4 1°; O2-C3-C5-O6 91°; C3-C5-O6-C7 -161°; C5-O6-C7-O8 0°; O6-C7-C9-C10 179°; hydrogen bond N15-H···O4 2.17 Å, 2.08
4: C1-O2-C3-O4 0°; O2-C3-C5-O6 -58°; C3-C5-O6-C7 -129°; C5-O6-C7-O8 4°; O6-C7-C9-C10 -178°, 2.39
5: C1-O2-C3-O4 -1°; O2-C3-C5-O6 -151°; C3-C5-O6-C7 61°; C5-O6-C7-O8 1°; O6-C7-C9-C10 179°, 3.97

COC(=O)[C@@H](OC(=O)c1nnc(Br)s1)[C@@H](N)[C@@H](C=O)C(F)F

1: C1-O2-C3-O4 0°; O2-C3-C5-O6 43°; C3-C5-O6-C7 -97°; C5-O6-C7-O8 5°; O6-C7-C9-N10 4°; hydrogen bond N16-H···O4 2.23 Å, 0.00
2: C1-O2-C3-O4 -1°; O2-C3-C5-O6 -15°; C3-C5-O6-C7 -68°; C5-O6-C7-O8 -2°; O6-C7-C9-N10 179°, 0.76
3: C1-O2-C3-O4 2°; O2-C3-C5-O6 -176°; C3-C5-O6-C7 -74°; C5-O6-C7-O8 -3°; O6-C7-C9-N10 8°, 1.57
4: C1-O2-C3-O4 -4°; O2-C3-C5-O6 -174°; C3-C5-O6-C7 -76°; C5-O6-C7-O8 -9°; O6-C7-C9-N10 -2°, 1.59
5: C1-O2-C3-O4 2°; O2-C3-C5-O6 161°; C3-C5-O6-C7 -68°; C5-O6-C7-O8 -3°; O6-C7-C9-N10 176°, 2.81

COC(=O)[C@@H](OC(=O)c1nnc(Br)s1)[C@H](N)[C@@H](C=O)C(F)F

1: C1-O2-C3-O4 -4°; O2-C3-C5-O6 159°; C3-C5-O6-C7 -64°; C5-O6-C7-O8 -5°; O6-C7-C9-N10 1°; hydrogen bond N16-H···O19 2.25 Å, 0.00
2: C1-O2-C3-O4 2°; O2-C3-C5-O6 173°; C3-C5-O6-C7 -73°; C5-O6-C7-O8 -2°; O6-C7-C9-N10 1°, 0.01
3: C1-O2-C3-O4 2°; O2-C3-C5-O6 166°; C3-C5-O6-C7 -67°; C5-O6-C7-O8 -6°; O6-C7-C9-N10 -6°; hydrogen bond N16-H···O19 2.21 Å, 1.34
4: C1-O2-C3-O4 1°; O2-C3-C5-O6 174°; C3-C5-O6-C7 -69°; C5-O6-C7-O8 -6°; O6-C7-C9-N10 3°, 1.66
5: C1-O2-C3-O4 1°; O2-C3-C5-O6 -1°; C3-C5-O6-C7 -77°; C5-O6-C7-O8 -8°; O6-C7-C9-N10 170°, 2.98

COC(=O)[C@@H](O[C@@H](C)OC(=O)[C@@]1(S)SSC[C@H]1F)c1conn1

1: C1-O2-C3-O4 -2°; O2-C3-C5-O6 -171°; C3-C5-O6-C7 -78°; C5-O6-C7-C8 133°; O6-C7-O9-C10 74°, 0.00
2: C1-O2-C3-O4 1°; O2-C3-C5-O6 163°; C3-C5-O6-C7 -61°; C5-O6-C7-C8 175°; O6-C7-O9-C10 100°, 0.03
3: C1-O2-C3-O4 2°; O2-C3-C5-O6 70°; C3-C5-O6-C7 -112°; C5-O6-C7-C8 178°; O6-C7-O9-C10 151°, 0.87
4: C1-O2-C3-O4 -2°; O2-C3-C5-O6 -178°; C3-C5-O6-C7 -73°; C5-O6-C7-C8 163°; O6-C7-O9-C10 99°, 2.57